**Conformers (computed, gas phase, atoms numbered as in the SMILES, hydrogens last, from a machine-learned potential, ±0.1 kcal/mol)**

**CC[C@@H]1CNC[C@H](Nc2nc(C(C)(C)C)cs2)[C@H]1CNCCO**

conformer: shape | energy above the lowest (kcal/mol)
1: C1-C2-C3-C4 -57°; C6-C7-N8-C9 -77°; C7-N8-C9-N10 23°; N10-C11-C12-C13 59°; C7-C18-C19-N20 46°; C2 on C3 equatorial; N8 on C7 equatorial; C19 on C18 equatorial | 0.00
2: C1-C2-C3-C4 63°; C6-C7-N8-C9 125°; C7-N8-C9-N10 18°; N10-C11-C12-C13 -180°; C7-C18-C19-N20 -147°; C2 on C3 equatorial; N8 on C7 equatorial; C19 on C18 equatorial; hydrogen bond O23-H···N20 2.22 Å | 0.08
3: C1-C2-C3-C4 -121°; C6-C7-N8-C9 142°; C7-N8-C9-N10 161°; N10-C11-C12-C13 -177°; C7-C18-C19-N20 -72°; C2 on C3 equatorial; N8 on C7 equatorial; C19 on C18 equatorial | 1.11
4: C1-C2-C3-C4 -178°; C6-C7-N8-C9 88°; C7-N8-C9-N10 164°; N10-C11-C12-C13 62°; C7-C18-C19-N20 -64°; C2 on C3 axial; N8 on C7 axial; C19 on C18 axial; hydrogen bond O23-H···N20 2.21 Å | 2.21
5: C1-C2-C3-C4 -165°; C6-C7-N8-C9 86°; C7-N8-C9-N10 20°; N10-C11-C12-C13 -174°; C7-C18-C19-N20 -46°; hydrogen bond O23-H···N20 2.22 Å | 3.62

**FC(F)(F)c1ccoc1S**

1: F1-C2-C5-C6 -17°; O8-C9-S10-H13 168° | 0.00
2: F1-C2-C5-C6 119°; O8-C9-S10-H13 -1° | 0.76

13
FC(F)(F)c1ccoc1S conformer 1, 0.00 kcal/mol
F 1.5461 -1.9424 0.5448
C 0.2839 -1.5106 0.5855
F -0.1301 -1.6214 1.8554
F -0.4590 -2.3762 -0.1265
C 0.1774 -0.1263 0.0689
C 1.2562 0.8002 -0.1102
C 0.6935 1.9423 -0.5575
O -0.6612 1.7932 -0.6762
C -0.9595 0.5336 -0.2903
S -2.6565 0.1502 -0.3452
H 2.2991 0.6170 0.0718
H 1.0812 2.9039 -0.8327
H -2.4712 -1.1636 -0.1878

13
FC(F)(F)c1ccoc1S conformer 2, 0.76 kcal/mol
F 0.5268 -2.3556 0.9440
C 1.1463 -1.4039 0.2316
F 1.4171 -1.9457 -0.9642
F 2.3136 -1.1533 0.8305
C 0.3334 -0.1688 0.1173
C 0.6822 1.1425 0.5774
C -0.3617 1.9371 0.2590
O -1.3406 1.2123 -0.3693
C -0.9015 -0.0629 -0.4461
S -1.9289 -1.2464 -1.2032
H 1.5907 1.4302 1.0738
H -0.5716 2.9804 0.3940
H -2.9057 -0.3661 -1.4448

**N[C@@H](Cc1ccccc1)C(=O)NCBr**

1: H15-N1-C2-C3 43°; N1-C2-C3-C4 -63°; C2-C3-C4-C5 104°; N1-C2-C10-O11 166°; C2-C10-N12-C13 -168° | 0.00
2: H15-N1-C2-C3 45°; N1-C2-C3-C4 68°; C2-C3-C4-C5 92°; N1-C2-C10-O11 164°; C2-C10-N12-C13 -178° | 1.39
3: H15-N1-C2-C3 173°; N1-C2-C3-C4 -170°; C2-C3-C4-C5 -109°; N1-C2-C10-O11 -24°; C2-C10-N12-C13 175° | 1.89
4: H15-N1-C2-C3 166°; N1-C2-C3-C4 177°; C2-C3-C4-C5 82°; N1-C2-C10-O11 147°; C2-C10-N12-C13 173° | 2.73

**CC(=O)OCC(=O)c1cccc(CN)c1**

1: C1-C2-O4-C5 -171°; C2-O4-C5-C6 75°; O4-C5-C6-O7 -1°; C5-C6-C8-C9 178°; C11-C12-C13-N14 145° | 0.00
2: C1-C2-O4-C5 -171°; C2-O4-C5-C6 75°; O4-C5-C6-O7 -1°; C5-C6-C8-C9 179°; C11-C12-C13-N14 39° | 0.46
3: C1-C2-O4-C5 173°; C2-O4-C5-C6 -75°; O4-C5-C6-O7 0°; C5-C6-C8-C9 4°; C11-C12-C13-N14 89° | 0.62
4: C1-C2-O4-C5 -172°; C2-O4-C5-C6 75°; O4-C5-C6-O7 1°; C5-C6-C8-C9 -179°; C11-C12-C13-N14 -89° | 0.70
5: C1-C2-O4-C5 -176°; C2-O4-C5-C6 62°; O4-C5-C6-O7 -159°; C5-C6-C8-C9 -160°; C11-C12-C13-N14 112° | 0.87

**C=Cc1cccc(C(C)=O)n1**

1: C1-C2-C3-C4 -180°; C6-C7-C8-C9 -180° | 0.00
2: C1-C2-C3-C4 -2°; C6-C7-C8-C9 -179° | 0.68
3: C1-C2-C3-C4 179°; C6-C7-C8-C9 0° | 5.40
4: C1-C2-C3-C4 6°; C6-C7-C8-C9 -4° | 6.24

**C=C[C@@]1(OC)CC[C@@H](SC)CC[C@@H]2C[C@H](N)CC[C@]21CN**

1: C1-C2-C3-O4 6°; C2-C3-O4-C5 74°; C7-C8-S9-C10 -72°; C14-C15-N16-H44 -63°; C18-C19-C20-N21 29°; C12 on C13 equatorial; N16 on C15 equatorial; C20 on C19 axial; C3 on C19 equatorial; hydrogen bond N21-H···O4 2.17 Å | 0.00
2: C1-C2-C3-O4 26°; C2-C3-O4-C5 57°; C7-C8-S9-C10 -158°; C14-C15-N16-H44 -59°; C18-C19-C20-N21 53°; C12 on C13 equatorial; N16 on C15 equatorial; C20 on C19 axial; C3 on C19 equatorial | 0.74
3: C1-C2-C3-O4 13°; C2-C3-O4-C5 68°; C7-C8-S9-C10 -162°; C14-C15-N16-H44 54°; C18-C19-C20-N21 43°; C12 on C13 equatorial; N16 on C15 equatorial; C20 on C19 axial; C3 on C19 equatorial; hydrogen bond N21-H···O4 2.14 Å | 0.91
4: C1-C2-C3-O4 -116°; C2-C3-O4-C5 61°; C7-C8-S9-C10 -176°; C14-C15-N16-H44 -61°; C18-C19-C20-N21 31°; C12 on C13 equatorial; N16 on C15 equatorial; C20 on C19 axial; C3 on C19 equatorial; hydrogen bond N21-H···O4 2.15 Å | 1.44